## Geometry (computed, gas phase, Å, at the energy minimum)

25
C8H13N3O
H -0.041 -1.563 2.979
H 0.504 0.339 -2.779
H -0.334 2.570 -1.791
C 0.874 0.087 -1.785
H -2.094 -0.212 -0.349
N -1.345 0.295 -0.804
H 1.769 1.135 -0.107
H 1.149 -0.935 0.546
C -0.545 -1.980 0.966
N 0.284 -1.265 0.155
H 1.089 -2.676 2.196
C 1.299 1.366 -1.068
C -1.005 1.507 -0.083
H -0.532 -3.239 2.674
N -0.248 1.121 2.424
H 2.048 1.892 -1.658
H 1.716 -0.595 -1.907
H -0.662 -1.421 -1.665
C -0.247 -0.628 -1.047
H -1.902 2.124 -0.031
H 0.368 3.160 -0.280
C 0.039 -2.402 2.287
C -0.581 1.286 1.328
O -1.695 -2.229 0.635
C 0.091 2.264 -0.834

Structure: CC(=O)N[C@@H]1CCC[C@H](C#N)N1

27
C8H14N2O3
C -0.449 -1.426 -0.219
C 0.237 -0.740 2.886
H 0.250 3.240 -3.820
N 0.705 -0.346 1.671
H -1.407 -2.061 -2.046
H 0.728 1.655 0.171
H -1.331 1.552 -1.164
N 0.484 0.812 -0.336
O -0.953 -0.862 3.118
C -0.600 -0.078 -2.330
H -2.266 -0.800 -1.182
C 1.287 -1.002 3.937
H -1.119 0.242 0.954
H 0.514 -1.862 -0.494
O -0.186 2.460 -3.455
H 0.358 -0.442 -2.706
C -0.347 1.159 -1.476
O 1.147 3.027 -1.748
C -0.175 -0.138 0.545
H 2.298 -0.791 3.597
H -0.964 -2.120 0.444
C -1.269 -1.146 -1.472
H 1.218 -2.045 4.239
H 1.061 -0.389 4.806
C 0.311 2.300 -2.214
H -1.222 0.184 -3.183
H 1.690 -0.383 1.477

Structure: CC(=O)N[C@@H]1CCC[C@H](C(=O)O)N1

36
C11H22N2O
H 0.585 1.153 1.204
H 2.172 -2.547 0.904
H 0.455 -2.726 0.508
H 2.012 -2.552 -3.818
H -1.270 -1.195 1.731
C 1.338 -0.939 -0.239
H -1.946 3.163 -0.504
C -2.729 0.635 0.341
C -0.252 0.498 0.899
N 1.663 -1.534 -1.515
C -1.709 2.241 1.957
H 1.375 -2.482 -1.680
H 3.215 -1.312 -4.216
C -1.468 1.425 0.687
C 0.828 -1.388 2.152
H 1.645 -0.753 2.508
H 2.166 -0.262 0.013
H 0.678 -2.163 2.904
H -3.538 1.321 0.085
H -0.671 -0.061 2.942
C -1.166 2.404 -0.451
H -3.065 0.028 1.181
H -0.212 2.910 -0.293
H -0.814 2.797 2.242
C 1.224 -2.014 0.822
C -0.434 -0.545 1.996
H 1.528 -1.051 -4.636
H -1.134 1.908 -1.422
N 0.083 -0.204 -0.343
H 0.225 0.481 -1.077
C 2.192 -1.482 -3.890
H -2.550 -0.023 -0.508
H -2.002 1.612 2.796
O 2.109 0.453 -2.488
C 1.981 -0.758 -2.584
H -2.512 2.960 1.789

Structure: CC(=O)N[C@@H]1CCC[C@H](C(C)(C)C)N1

27
C8H13F3N2O
N -1.039 -0.945 0.595
H -1.914 -0.628 0.220
H 0.479 2.393 -1.774
H -1.243 3.016 -0.044
F 3.340 1.413 -0.719
C 2.501 0.589 -1.346
H -1.333 -3.979 -0.530
H 1.197 2.653 -0.182
C -0.781 1.377 1.280
C -0.852 2.001 -0.110
H 0.508 -0.035 -1.430
C -1.820 -3.177 0.016
O 0.279 -2.708 1.066
F 3.037 -0.638 -1.297
C 0.529 2.010 -0.756
H -1.771 1.299 1.731
C -0.128 0.005 1.241
H -0.172 2.008 1.929
H -2.510 -2.650 -0.640
H 1.582 -0.837 0.613
F 2.471 0.957 -2.635
N 1.168 0.088 0.596
H -2.385 -3.619 0.835
H 0.058 -0.362 2.249
C 1.106 0.601 -0.760
C -0.762 -2.275 0.599
H -1.545 1.442 -0.746

Structure: CC(=O)N[C@@H]1CCC[C@@H](C(F)(F)F)N1

28
C8H16N2O2
H -0.773 0.119 1.620
O 1.674 1.712 2.648
H -0.870 -0.986 -1.688
H 1.866 2.111 0.113
H 1.250 -0.303 2.869
H -0.438 2.515 -1.038
C -1.896 -1.667 -0.060
N -1.250 -0.729 -0.796
N -0.289 0.689 0.934
H -3.095 -3.220 -0.865
C 1.802 1.085 -0.253
H 2.796 0.113 2.119
H -1.680 -3.776 0.016
C -1.065 0.634 -0.289
C 1.050 1.059 -1.578
H 1.157 -0.818 0.508
C -2.039 -3.030 -0.688
H 1.098 0.052 -2.005
H 1.524 1.723 -2.301
C -0.403 1.476 -1.367
C 1.742 0.384 2.171
O -2.342 -1.418 1.051
H -0.978 1.402 -2.291
C 1.098 0.242 0.801
H -2.054 1.021 -0.049
H -1.498 -3.127 -1.628
H 2.822 0.718 -0.383
H 0.788 2.019 2.426

Structure: CC(=O)N[C@@H]1CCC[C@@H](CO)N1